# Vibrations (computed, gas phase, harmonic)

## COCC(=O)/C=C(/O)c1cccs1, C9H10O3S

Vibrational wavenumbers, cm⁻¹: 23, 41, 58, 103, 121, 154, 188, 196, 205, 243, 338, 382, 410, 441, 494, 499, 553, 570, 590, 659, 663, 689, 718, 765, 861, 874, 875, 930, 941, 967, 1019, 1056, 1083, 1106, 1143, 1180, 1187, 1232, 1246, 1255, 1295, 1312, 1369, 1384, 1428, 1467, 1477, 1487, 1503, 1514, 1573, 1649, 1732, 3002, 3024, 3062, 3091, 3145, 3196, 3224, 3254, 3270, 3792
Zero-point energy: 110.5 kcal/mol
Entropy at 298.15 K (vibrations below 60 cm^-1 counted as 60): 478.3 J/(mol K)
Rotational constants (GHz): 1.422, 0.385, 0.338

## CC(=O)Oc1coc(C(C)(C)C)n1, C9H13NO3

Vibrational wavenumbers, cm⁻¹: 25, 47, 64, 98, 120, 139, 206, 219, 260, 273, 276, 306, 331, 363, 376, 398, 444, 513, 573, 600, 641, 670, 754, 769, 774, 850, 931, 954, 962, 971, 976, 1009, 1052, 1057, 1061, 1072, 1129, 1180, 1249, 1259, 1267, 1274, 1338, 1377, 1400, 1408, 1413, 1433, 1481, 1484, 1487, 1492, 1495, 1506, 1510, 1525, 1617, 1633, 1816, 3035, 3037, 3044, 3068, 3113, 3115, 3122, 3123, 3126, 3133, 3144, 3186, 3352
Zero-point energy: 133.7 kcal/mol
Entropy at 298.15 K (vibrations below 60 cm^-1 counted as 60): 483.4 J/(mol K)
Rotational constants (GHz): 2.267, 0.382, 0.353

## Sc1cc(-c2ccccc2)on1, C9H7NOS

Vibrational wavenumbers, cm⁻¹: 21, 80, 110, 194, 216, 254, 314, 333, 404, 455, 493, 518, 625, 644, 688, 698, 701, 772, 798, 857, 916, 938, 939, 964, 991, 995, 1009, 1017, 1048, 1072, 1103, 1176, 1182, 1203, 1297, 1326, 1361, 1400, 1472, 1486, 1532, 1616, 1639, 1662, 2710, 3185, 3191, 3200, 3209, 3215, 3281
Zero-point energy: 86.5 kcal/mol
Entropy at 298.15 K (vibrations below 60 cm^-1 counted as 60): 415.5 J/(mol K)
Rotational constants (GHz): 3.064, 0.380, 0.338

## CSC[P@](C)c1cnnn1CN[C@H]1CCc2cnccc21, C14H20N5PS

Vibrational wavenumbers, cm⁻¹: 20, 29, 44, 58, 62, 74, 81, 104, 106, 149, 159, 171, 189, 206, 215, 224, 248, 276, 288, 322, 351, 375, 395, 416, 432, 447, 514, 548, 599, 611, 660, 676, 681, 708, 714, 726, 730, 761, 782, 785, 796, 817, 856, 857, 867, 891, 903, 909, 922, 951, 959, 977, 986, 989, 999, 1033, 1041, 1060, 1092, 1124, 1132, 1147, 1154, 1172, 1186, 1193, 1203, 1216, 1226, 1247, 1254, 1263, 1293, 1300, 1326, 1336, 1339, 1347, 1361, 1362, 1368, 1393, 1426, 1438, 1450, 1470, 1474, 1476, 1479, 1488, 1494, 1497, 1514, 1522, 1525, 1617, 1648, 2999, 3034, 3036, 3051, 3052, 3056, 3092, 3099, 3100, 3111, 3124, 3134, 3141, 3153, 3154, 3163, 3173, 3196, 3268, 3515
Zero-point energy: 210.1 kcal/mol
Entropy at 298.15 K (vibrations below 60 cm^-1 counted as 60): 630.8 J/(mol K)
Rotational constants (GHz): 0.502, 0.148, 0.139

## CC(=O)CCOC(=S)CC(F)F, C7H10F2O2S

Vibrational wavenumbers, cm⁻¹: 33, 42, 48, 53, 81, 123, 140, 159, 206, 305, 324, 344, 371, 441, 468, 484, 557, 568, 599, 626, 756, 773, 848, 888, 949, 967, 1010, 1047, 1092, 1109, 1116, 1144, 1197, 1214, 1238, 1243, 1283, 1311, 1357, 1385, 1407, 1409, 1425, 1440, 1455, 1467, 1473, 1486, 1491, 1778, 3041, 3045, 3074, 3093, 3102, 3114, 3132, 3160, 3165, 3166
Zero-point energy: 105.5 kcal/mol
Entropy at 298.15 K (vibrations below 60 cm^-1 counted as 60): 486.7 J/(mol K)
Rotational constants (GHz): 0.867, 0.662, 0.461

## C=C(C)[C@H]1N[C@@H]1c1ccco1, C9H11NO

Vibrational wavenumbers, cm⁻¹: 46, 63, 81, 132, 183, 203, 255, 357, 384, 434, 515, 535, 606, 684, 709, 742, 752, 811, 844, 877, 888, 895, 904, 932, 948, 984, 1021, 1029, 1048, 1072, 1101, 1110, 1147, 1184, 1209, 1231, 1279, 1283, 1291, 1361, 1411, 1423, 1438, 1469, 1489, 1501, 1558, 1649, 1706, 3028, 3086, 3131, 3134, 3150, 3172, 3247, 3259, 3270, 3295, 3509
Zero-point energy: 114.4 kcal/mol
Entropy at 298.15 K (vibrations below 60 cm^-1 counted as 60): 421.6 J/(mol K)
Rotational constants (GHz): 2.937, 0.572, 0.552